Bond dissociation enthalpy by substituent, calculated (gas phase, 298.15 K, ±2 kJ/mol)

substituent,molecule,product,bond dissociation enthalpy (kJ/mol)
2-oxopropyl,CC(=O)CC(c1ccccc1)c1ccncc1,CC(=O)CC(c1c[c]ccc1)c1ccncc1 + [H],471
aminomethyl,NCC(c1ccccc1)c1ccncc1,NCC(c1c[c]ccc1)c1ccncc1 + [H],471
H,c1ccc(Cc2ccncc2)cc1,[c]1cccc(Cc2ccncc2)c1 + [H],471
propargyl,C#CCC(c1ccccc1)c1ccncc1,C#CCC(c1c[c]ccc1)c1ccncc1 + [H],471
fluoromethyl,FCC(c1ccccc1)c1ccncc1,FCC(c1c[c]ccc1)c1ccncc1 + [H],472

substituent,molecule,product,bond dissociation enthalpy (kJ/mol)
2-thienyl,CN(Cc1cccs1)[N+](=O)[O-],CN([CH]c1cccs1)[N+](=O)[O-] + [H],353
carboxy,CN(CC(=O)O)[N+](=O)[O-],CN([CH]C(=O)O)[N+](=O)[O-] + [H],368
isopropyl,CC(C)CN(C)[N+](=O)[O-],CC(C)[CH]N(C)[N+](=O)[O-] + [H],393
nitro,CN(C[N+](=O)[O-])[N+](=O)[O-],CN([CH][N+](=O)[O-])[N+](=O)[O-] + [H],400
tert-butyl,CN(CC(C)(C)C)[N+](=O)[O-],CN([CH]C(C)(C)C)[N+](=O)[O-] + [H],406

substituent,molecule,product,bond dissociation enthalpy (kJ/mol)
formyl,N#CCCC=O,N#C[CH]CC=O + [H],391
2-furyl,N#CCCc1ccco1,N#C[CH]Cc1ccco1 + [H],393
cyanomethyl,N#CCCCC#N,N#C[CH]CCC#N + [H],393
azido,N#CCCN=[N+]=[N-],N#C[CH]CN=[N+]=[N-] + [H],395
cyano,N#CCCC#N,N#C[CH]CC#N + [H],396